# Computed conformers (isolated molecules, atoms numbered as in the SMILES, hydrogens last, ±0.4 kJ/mol)

## COC1=CCC[C@H]1c1ccccc1

conformer	shape	energy above the lowest (kJ/mol)
1	C1-O2-C3-C4 -2°; C6-C7-C8-C9 -107°	0.0
2	C1-O2-C3-C4 162°; C6-C7-C8-C9 -92°	12.5
3	C1-O2-C3-C4 138°; C6-C7-C8-C9 -100°	13.6
4	C1-O2-C3-C4 -155°; C6-C7-C8-C9 -104°	15.4

## O=C/C=C/C(=O)OCCc1ccccc1

conformer	shape	energy above the lowest (kJ/mol)
1	O1-C2-C3-C4 180°; C3-C4-C5-O6 0°; C4-C5-O7-C8 179°; C5-O7-C8-C9 -82°; O7-C8-C9-C10 -178°	0.0
2	O1-C2-C3-C4 -179°; C3-C4-C5-O6 3°; C4-C5-O7-C8 -179°; C5-O7-C8-C9 79°; O7-C8-C9-C10 56°	1.1
3	O1-C2-C3-C4 180°; C3-C4-C5-O6 179°; C4-C5-O7-C8 179°; C5-O7-C8-C9 -82°; O7-C8-C9-C10 -177°	1.3
4	O1-C2-C3-C4 180°; C3-C4-C5-O6 -169°; C4-C5-O7-C8 -175°; C5-O7-C8-C9 79°; O7-C8-C9-C10 55°	1.5
5	O1-C2-C3-C4 -180°; C3-C4-C5-O6 -1°; C4-C5-O7-C8 -180°; C5-O7-C8-C9 179°; O7-C8-C9-C10 -179°	2.1

## O=C/C=C\C(=O)OCCc1ccccc1

conformer	shape	energy above the lowest (kJ/mol)
1	O1-C2-C3-C4 -178°; C3-C4-C5-O6 -150°; C4-C5-O7-C8 -174°; C5-O7-C8-C9 71°; O7-C8-C9-C10 43°	0.0
2	O1-C2-C3-C4 180°; C3-C4-C5-O6 -1°; C4-C5-O7-C8 179°; C5-O7-C8-C9 -82°; O7-C8-C9-C10 -178°	0.2
3	O1-C2-C3-C4 -180°; C3-C4-C5-O6 -1°; C4-C5-O7-C8 178°; C5-O7-C8-C9 -78°; O7-C8-C9-C10 -56°	1.4
4	O1-C2-C3-C4 180°; C3-C4-C5-O6 1°; C4-C5-O7-C8 -180°; C5-O7-C8-C9 180°; O7-C8-C9-C10 180°	2.0

## COC(=O)CNC(=O)NCC1CC1

conformer	shape	energy above the lowest (kJ/mol)
1	C1-O2-C3-O4 -1°; O2-C3-C5-N6 173°; C3-C5-N6-C7 156°; C5-N6-C7-O8 11°; N6-C7-N9-C10 -167°	0.0
2	C1-O2-C3-O4 1°; O2-C3-C5-N6 169°; C3-C5-N6-C7 -83°; C5-N6-C7-O8 -14°; N6-C7-N9-C10 168°	1.3
3	C1-O2-C3-O4 1°; O2-C3-C5-N6 167°; C3-C5-N6-C7 -75°; C5-N6-C7-O8 -14°; N6-C7-N9-C10 170°	2.1
4	C1-O2-C3-O4 0°; O2-C3-C5-N6 173°; C3-C5-N6-C7 -84°; C5-N6-C7-O8 -20°; N6-C7-N9-C10 -174°	3.8
5	C1-O2-C3-O4 -1°; O2-C3-C5-N6 -169°; C3-C5-N6-C7 75°; C5-N6-C7-O8 16°; N6-C7-N9-C10 14°	6.3

## COC(=O)CC(C)(C)[C@]1([C@H](C)c2nnns2)CS[C@@H](C(F)F)C1

conformer	shape	energy above the lowest (kJ/mol)
1	C1-O2-C3-O4 0°; O2-C3-C5-C6 105°; C3-C5-C6-C7 -44°; C5-C6-C9-C10 -165°; C6-C9-C10-C11 -52°	0.0
2	C1-O2-C3-O4 2°; O2-C3-C5-C6 -171°; C3-C5-C6-C7 53°; C5-C6-C9-C10 58°; C6-C9-C10-C11 -174°	2.1
3	C1-O2-C3-O4 0°; O2-C3-C5-C6 -105°; C3-C5-C6-C7 60°; C5-C6-C9-C10 -179°; C6-C9-C10-C11 -173°	2.2
4	C1-O2-C3-O4 0°; O2-C3-C5-C6 -177°; C3-C5-C6-C7 -159°; C5-C6-C9-C10 -58°; C6-C9-C10-C11 -165°	3.4
5	C1-O2-C3-O4 -2°; O2-C3-C5-C6 -109°; C3-C5-C6-C7 -61°; C5-C6-C9-C10 53°; C6-C9-C10-C11 -176°	4.4

## COC(=O)CC(C)(C)[C@]1([C@@H](C)c2nnns2)CS[C@H](C(F)F)C1

conformer	shape	energy above the lowest (kJ/mol)
1	C1-O2-C3-O4 -1°; O2-C3-C5-C6 -80°; C3-C5-C6-C7 -177°; C5-C6-C9-C10 79°; C6-C9-C10-C11 89°	0.0
2	C1-O2-C3-O4 -3°; O2-C3-C5-C6 -75°; C3-C5-C6-C7 74°; C5-C6-C9-C10 -46°; C6-C9-C10-C11 177°	0.3
3	C1-O2-C3-O4 1°; O2-C3-C5-C6 129°; C3-C5-C6-C7 56°; C5-C6-C9-C10 -74°; C6-C9-C10-C11 -79°	0.7
4	C1-O2-C3-O4 8°; O2-C3-C5-C6 -179°; C3-C5-C6-C7 154°; C5-C6-C9-C10 54°; C6-C9-C10-C11 134°	3.0
5	C1-O2-C3-O4 0°; O2-C3-C5-C6 -110°; C3-C5-C6-C7 42°; C5-C6-C9-C10 57°; C6-C9-C10-C11 169°	4.2